Bonds broken and formed (computed, gas phase, 298.15 K, bond dissociation enthalpies in kJ/mol, from a machine-learned potential, ±2 kJ/mol)

CSc1cc(O)ccn1 + O -> CO + Oc1ccnc(S)c1: ΔH 60.9 kJ/mol
  broken: C-S in CSc1cc(O)ccn1 310.7, O-H in O 496.4
  formed: C-O in CO 384.1, S-H in Oc1ccnc(S)c1 362.1